# Computed isomers of C9H11F3O2 (gas phase, 298.15 K, from a machine-learned potential, ±1 kJ/mol)

| isomer | ΔH relative to the lowest isomer listed (kJ/mol) |
| --- | --- |
| C=CO[C@H](/C=C\OC(F)(F)F)C1CC1 | 0 |
| C=CO[C@H](/C=C/OC(F)(F)F)C1CC1 | 4 |